Calculated conformers (isolated molecules, atoms numbered as in the SMILES, hydrogens last, ±0.4 kJ/mol)

Cn1ccc2c1[C@@H]([Si](C)(C)C)[C@@H](CN)CC2

conformer  shape                                                            relative energy (kJ/mol)
1          C6-C7-Si8-C9 74°; C7-C12-C13-N14 -56°; C12-C13-N14-H35 -67°      0.00
2          C6-C7-Si8-C9 81°; C7-C12-C13-N14 -60°; C12-C13-N14-H35 60°       0.21
3          C6-C7-Si8-C9 -157°; C7-C12-C13-N14 -167°; C12-C13-N14-H35 -175°  2.56
4          C6-C7-Si8-C9 -157°; C7-C12-C13-N14 -165°; C12-C13-N14-H35 56°    2.74

Cn1ccc2c1[C@@H]([Si](C)(C)C)[C@H](CN)CC2

conformer  shape                                                          relative energy (kJ/mol)
1          C6-C7-Si8-C9 -87°; C7-C12-C13-N14 65°; C12-C13-N14-H35 -172°   0.00
2          C6-C7-Si8-C9 140°; C7-C12-C13-N14 178°; C12-C13-N14-H35 -54°   2.57
3          C6-C7-Si8-C9 -90°; C7-C12-C13-N14 65°; C12-C13-N14-H35 -67°    3.73
4          C6-C7-Si8-C9 56°; C7-C12-C13-N14 171°; C12-C13-N14-H35 61°     6.76
5          C6-C7-Si8-C9 -179°; C7-C12-C13-N14 58°; C12-C13-N14-H35 -176°  8.07

COC[C@@H](Br)CCc1ccc(F)cc1

conformer  shape                                                                                        relative energy (kJ/mol)
1          C1-O2-C3-C4 -178°; O2-C3-C4-Br5 175°; C3-C4-C6-C7 176°; C4-C6-C7-C8 -57°; C6-C7-C8-C9 105°   0.00
2          C1-O2-C3-C4 179°; O2-C3-C4-Br5 174°; C3-C4-C6-C7 172°; C4-C6-C7-C8 -178°; C6-C7-C8-C9 78°    3.62
3          C1-O2-C3-C4 176°; O2-C3-C4-Br5 178°; C3-C4-C6-C7 -64°; C4-C6-C7-C8 70°; C6-C7-C8-C9 57°      3.92
4          C1-O2-C3-C4 -179°; O2-C3-C4-Br5 -178°; C3-C4-C6-C7 -52°; C4-C6-C7-C8 -176°; C6-C7-C8-C9 94°  4.41
5          C1-O2-C3-C4 -178°; O2-C3-C4-Br5 65°; C3-C4-C6-C7 175°; C4-C6-C7-C8 -59°; C6-C7-C8-C9 101°    4.79

CCc1nccc(-c2ccc(N)cc2)n1

conformer  shape                                                      relative energy (kJ/mol)
1          C1-C2-C3-N4 93°; C6-C7-C8-C9 -19°; C10-C11-N12-H25 158°    0.00
2          C1-C2-C3-N4 -89°; C6-C7-C8-C9 5°; C10-C11-N12-H25 25°      0.04
3          C1-C2-C3-N4 -73°; C6-C7-C8-C9 17°; C10-C11-N12-H25 26°     0.13
4          C1-C2-C3-N4 -78°; C6-C7-C8-C9 163°; C10-C11-N12-H25 -158°  0.21

C#Cc1cccc(CCc2nc3c([nH]2)CCN3)c1S(C)(=O)=O

conformer  shape                                                                                                             relative energy (kJ/mol)
1          C6-C7-C8-C9 106°; C7-C8-C9-C10 -37°; C8-C9-C10-N11 -73°; C7-C18-S19-C20 -132°; hydrogen bond N14-H···O22 2.24 Å   0.00
2          C6-C7-C8-C9 -96°; C7-C8-C9-C10 -165°; C8-C9-C10-N11 -95°; C7-C18-S19-C20 110°; hydrogen bond N14-H···O21 2.18 Å   2.05
3          C6-C7-C8-C9 -97°; C7-C8-C9-C10 -165°; C8-C9-C10-N11 -107°; C7-C18-S19-C20 112°; hydrogen bond N14-H···O21 2.15 Å  2.46
4          C6-C7-C8-C9 98°; C7-C8-C9-C10 165°; C8-C9-C10-N11 103°; C7-C18-S19-C20 115°; hydrogen bond N14-H···O22 2.13 Å     3.51

COC(=O)[C@@H]1O[C@@H]1Cc1ccccc1

conformer  shape                                                                    relative energy (kJ/mol)
1          C1-O2-C3-O4 2°; O2-C3-C5-O6 -162°; O6-C7-C8-C9 -154°; C7-C8-C9-C10 -76°  0.00
2          C1-O2-C3-O4 3°; O2-C3-C5-O6 -164°; O6-C7-C8-C9 -152°; C7-C8-C9-C10 107°  0.15
3          C1-O2-C3-O4 0°; O2-C3-C5-O6 9°; O6-C7-C8-C9 -166°; C7-C8-C9-C10 -101°    3.74